## Bond dissociation enthalpy by substituent, calculated (gas phase, 298.15 K, ±0.5 kcal/mol)

{"substituent": "vinyl", "molecule": "C=CN1CCOC(Cc2ccccc2)C1", "product": "C=CN1[CH]COC(Cc2ccccc2)C1 + [H]", "bond_dissociation_enthalpy_kcal_per_mol": 92.1}
{"substituent": "carboxy", "molecule": "O=C(O)N1CCOC(Cc2ccccc2)C1", "product": "O=C(O)N1[CH]COC(Cc2ccccc2)C1 + [H]", "bond_dissociation_enthalpy_kcal_per_mol": 94.7}
{"substituent": "hydroxymethyl", "molecule": "OCN1CCOC(Cc2ccccc2)C1", "product": "OCN1[CH]COC(Cc2ccccc2)C1 + [H]", "bond_dissociation_enthalpy_kcal_per_mol": 93.4}
{"substituent": "acetamido", "molecule": "CC(=O)NN1CCOC(Cc2ccccc2)C1", "product": "CC(=O)NN1[CH]COC(Cc2ccccc2)C1 + [H]", "bond_dissociation_enthalpy_kcal_per_mol": 95.1}
{"substituent": "mercapto", "molecule": "SN1CCOC(Cc2ccccc2)C1", "product": "SN1[CH]COC(Cc2ccccc2)C1 + [H]", "bond_dissociation_enthalpy_kcal_per_mol": 93.7}
{"substituent": "methylthio", "molecule": "CSN1CCOC(Cc2ccccc2)C1", "product": "CSN1[CH]COC(Cc2ccccc2)C1 + [H]", "bond_dissociation_enthalpy_kcal_per_mol": 93.8}
{"substituent": "methoxy", "molecule": "CON1CCOC(Cc2ccccc2)C1", "product": "CON1[CH]COC(Cc2ccccc2)C1 + [H]", "bond_dissociation_enthalpy_kcal_per_mol": 95.9}
{"substituent": "aminomethyl", "molecule": "NCN1CCOC(Cc2ccccc2)C1", "product": "NCN1[CH]COC(Cc2ccccc2)C1 + [H]", "bond_dissociation_enthalpy_kcal_per_mol": 89.8}
{"substituent": "isopropyl", "molecule": "CC(C)N1CCOC(Cc2ccccc2)C1", "product": "CC(C)N1[CH]COC(Cc2ccccc2)C1 + [H]", "bond_dissociation_enthalpy_kcal_per_mol": 92.0}
{"substituent": "acetyl", "molecule": "CC(=O)N1CCOC(Cc2ccccc2)C1", "product": "CC(=O)N1[CH]COC(Cc2ccccc2)C1 + [H]", "bond_dissociation_enthalpy_kcal_per_mol": 94.6}
{"substituent": "methoxycarbonyl", "molecule": "COC(=O)N1CCOC(Cc2ccccc2)C1", "product": "COC(=O)N1[CH]COC(Cc2ccccc2)C1 + [H]", "bond_dissociation_enthalpy_kcal_per_mol": 94.6}
{"substituent": "ethyl", "molecule": "CCN1CCOC(Cc2ccccc2)C1", "product": "CCN1[CH]COC(Cc2ccccc2)C1 + [H]", "bond_dissociation_enthalpy_kcal_per_mol": 93.2}
{"substituent": "ethynyl", "molecule": "C#CN1CCOC(Cc2ccccc2)C1", "product": "C#CN1[CH]COC(Cc2ccccc2)C1 + [H]", "bond_dissociation_enthalpy_kcal_per_mol": 94.4}
{"substituent": "methylsulfonyl", "molecule": "CS(=O)(=O)N1CCOC(Cc2ccccc2)C1", "product": "CS(=O)(=O)N1[CH]COC(Cc2ccccc2)C1 + [H]", "bond_dissociation_enthalpy_kcal_per_mol": 95.3}
{"substituent": "carbamoyl", "molecule": "NC(=O)N1CCOC(Cc2ccccc2)C1", "product": "NC(=O)N1[CH]COC(Cc2ccccc2)C1 + [H]", "bond_dissociation_enthalpy_kcal_per_mol": 93.4}
{"substituent": "methyl", "molecule": "CN1CCOC(Cc2ccccc2)C1", "product": "CN1[CH]COC(Cc2ccccc2)C1 + [H]", "bond_dissociation_enthalpy_kcal_per_mol": 93.1}
{"substituent": "formyl", "molecule": "O=CN1CCOC(Cc2ccccc2)C1", "product": "O=CN1[CH]COC(Cc2ccccc2)C1 + [H]", "bond_dissociation_enthalpy_kcal_per_mol": 95.5}
{"substituent": "amino", "molecule": "NN1CCOC(Cc2ccccc2)C1", "product": "NN1[CH]COC(Cc2ccccc2)C1 + [H]", "bond_dissociation_enthalpy_kcal_per_mol": 94.0}
{"substituent": "hydroxy", "molecule": "ON1CCOC(Cc2ccccc2)C1", "product": "ON1[CH]COC(Cc2ccccc2)C1 + [H]", "bond_dissociation_enthalpy_kcal_per_mol": 96.4}
{"substituent": "cyano", "molecule": "N#CN1CCOC(Cc2ccccc2)C1", "product": "N#CN1[CH]COC(Cc2ccccc2)C1 + [H]", "bond_dissociation_enthalpy_kcal_per_mol": 95.4}
{"substituent": "dimethylamino", "molecule": "CN(C)N1CCOC(Cc2ccccc2)C1", "product": "CN(C)N1[CH]COC(Cc2ccccc2)C1 + [H]", "bond_dissociation_enthalpy_kcal_per_mol": 92.9}
{"substituent": "nitro", "molecule": "O=[N+]([O-])N1CCOC(Cc2ccccc2)C1", "product": "O=[N+]([O-])N1[CH]COC(Cc2ccccc2)C1 + [H]", "bond_dissociation_enthalpy_kcal_per_mol": 94.4}
{"substituent": "acetoxy", "molecule": "CC(=O)ON1CCOC(Cc2ccccc2)C1", "product": "CC(=O)ON1[CH]COC(Cc2ccccc2)C1 + [H]", "bond_dissociation_enthalpy_kcal_per_mol": 96.5}
{"substituent": "cyclopropyl", "molecule": "c1ccc(CC2CN(C3CC3)CCO2)cc1", "product": "[CH]1COC(Cc2ccccc2)CN1C1CC1 + [H]", "bond_dissociation_enthalpy_kcal_per_mol": 93.0}
{"substituent": "tert-butyl", "molecule": "CC(C)(C)N1CCOC(Cc2ccccc2)C1", "product": "CC(C)(C)N1[CH]COC(Cc2ccccc2)C1 + [H]", "bond_dissociation_enthalpy_kcal_per_mol": 92.8}
{"substituent": "H", "molecule": "c1ccc(CC2CNCCO2)cc1", "product": "[CH]1COC(Cc2ccccc2)CN1 + [H]", "bond_dissociation_enthalpy_kcal_per_mol": 92.9}
{"substituent": "trifluoromethyl", "molecule": "FC(F)(F)N1CCOC(Cc2ccccc2)C1", "product": "FC(F)(F)N1[CH]COC(Cc2ccccc2)C1 + [H]", "bond_dissociation_enthalpy_kcal_per_mol": 96.3}

{"substituent": "aminomethyl", "molecule": "Cc1cnc(CN)cn1", "product": "Cc1[c]nc(CN)cn1 + [H]", "bond_dissociation_enthalpy_kcal_per_mol": 106.7}
{"substituent": "methylsulfonyl", "molecule": "Cc1cnc(S(C)(=O)=O)cn1", "product": "Cc1[c]nc(S(C)(=O)=O)cn1 + [H]", "bond_dissociation_enthalpy_kcal_per_mol": 108.0}
{"substituent": "cyclopropyl", "molecule": "Cc1cnc(C2CC2)cn1", "product": "Cc1[c]nc(C2CC2)cn1 + [H]", "bond_dissociation_enthalpy_kcal_per_mol": 106.7}
{"substituent": "carboxy", "molecule": "Cc1cnc(C(=O)O)cn1", "product": "Cc1[c]nc(C(=O)O)cn1 + [H]", "bond_dissociation_enthalpy_kcal_per_mol": 108.6}
{"substituent": "benzyl", "molecule": "Cc1cnc(Cc2ccccc2)cn1", "product": "Cc1[c]nc(Cc2ccccc2)cn1 + [H]", "bond_dissociation_enthalpy_kcal_per_mol": 106.8}
{"substituent": "trifluoromethyl", "molecule": "Cc1cnc(C(F)(F)F)cn1", "product": "Cc1[c]nc(C(F)(F)F)cn1 + [H]", "bond_dissociation_enthalpy_kcal_per_mol": 107.6}
{"substituent": "dimethylamino", "molecule": "Cc1cnc(N(C)C)cn1", "product": "Cc1[c]nc(N(C)C)cn1 + [H]", "bond_dissociation_enthalpy_kcal_per_mol": 106.4}
{"substituent": "methylthio", "molecule": "CSc1cnc(C)cn1", "product": "CSc1cnc(C)[c]n1 + [H]", "bond_dissociation_enthalpy_kcal_per_mol": 107.4}

{"substituent": "mercapto", "molecule": "CN(CS)C(=O)C[N+](=O)[O-]", "product": "C[N]C(=O)C[N+](=O)[O-] + [CH2]S", "bond_dissociation_enthalpy_kcal_per_mol": 85.5}
{"substituent": "4-aminophenyl", "molecule": "CN(Cc1ccc(N)cc1)C(=O)C[N+](=O)[O-]", "product": "C[N]C(=O)C[N+](=O)[O-] + [CH2]c1ccc(N)cc1", "bond_dissociation_enthalpy_kcal_per_mol": 79.2}
{"substituent": "vinyl", "molecule": "C=CCN(C)C(=O)C[N+](=O)[O-]", "product": "[CH2]C=C + C[N]C(=O)C[N+](=O)[O-]", "bond_dissociation_enthalpy_kcal_per_mol": 76.5}
{"substituent": "dimethylamino", "molecule": "CN(C)CN(C)C(=O)C[N+](=O)[O-]", "product": "[CH2]N(C)C + C[N]C(=O)C[N+](=O)[O-]", "bond_dissociation_enthalpy_kcal_per_mol": 85.8}
{"substituent": "H", "molecule": "CN(C)C(=O)C[N+](=O)[O-]", "product": "[CH3] + C[N]C(=O)C[N+](=O)[O-]", "bond_dissociation_enthalpy_kcal_per_mol": 89.9}
{"substituent": "cyclopropyl", "molecule": "CN(CC1CC1)C(=O)C[N+](=O)[O-]", "product": "C[N]C(=O)C[N+](=O)[O-] + [CH2]C1CC1", "bond_dissociation_enthalpy_kcal_per_mol": 89.0}
{"substituent": "phenyl", "molecule": "CN(Cc1ccccc1)C(=O)C[N+](=O)[O-]", "product": "C[N]C(=O)C[N+](=O)[O-] + [CH2]c1ccccc1", "bond_dissociation_enthalpy_kcal_per_mol": 79.7}
{"substituent": "carboxy", "molecule": "CN(CC(=O)O)C(=O)C[N+](=O)[O-]", "product": "C[N]C(=O)C[N+](=O)[O-] + [CH2]C(=O)O", "bond_dissociation_enthalpy_kcal_per_mol": 85.4}
{"substituent": "fluoro", "molecule": "CN(CF)C(=O)C[N+](=O)[O-]", "product": "C[N]C(=O)C[N+](=O)[O-] + [CH2]F", "bond_dissociation_enthalpy_kcal_per_mol": 95.3}
{"substituent": "propargyl", "molecule": "C#CCCN(C)C(=O)C[N+](=O)[O-]", "product": "C#CC[CH2] + C[N]C(=O)C[N+](=O)[O-]", "bond_dissociation_enthalpy_kcal_per_mol": 92.2}
{"substituent": "nitro", "molecule": "CN(C[N+](=O)[O-])C(=O)C[N+](=O)[O-]", "product": "C[N]C(=O)C[N+](=O)[O-] + [CH2][N+](=O)[O-]", "bond_dissociation_enthalpy_kcal_per_mol": 90.4}
{"substituent": "methylthio", "molecule": "CSCN(C)C(=O)C[N+](=O)[O-]", "product": "[CH2]SC + C[N]C(=O)C[N+](=O)[O-]", "bond_dissociation_enthalpy_kcal_per_mol": 85.2}
{"substituent": "tert-butyl", "molecule": "CN(CC(C)(C)C)C(=O)C[N+](=O)[O-]", "product": "C[N]C(=O)C[N+](=O)[O-] + [CH2]C(C)(C)C", "bond_dissociation_enthalpy_kcal_per_mol": 91.1}
{"substituent": "trifluoromethyl", "molecule": "CN(CC(F)(F)F)C(=O)C[N+](=O)[O-]", "product": "C[N]C(=O)C[N+](=O)[O-] + [CH2]C(F)(F)F", "bond_dissociation_enthalpy_kcal_per_mol": 90.7}
{"substituent": "amino", "molecule": "CN(CN)C(=O)C[N+](=O)[O-]", "product": "C[N]C(=O)C[N+](=O)[O-] + [CH2]N", "bond_dissociation_enthalpy_kcal_per_mol": 87.3}
{"substituent": "isopropyl", "molecule": "CC(C)CN(C)C(=O)C[N+](=O)[O-]", "product": "[CH2]C(C)C + C[N]C(=O)C[N+](=O)[O-]", "bond_dissociation_enthalpy_kcal_per_mol": 91.2}
{"substituent": "acetoxy", "molecule": "CC(=O)OCN(C)C(=O)C[N+](=O)[O-]", "product": "[CH2]OC(C)=O + C[N]C(=O)C[N+](=O)[O-]", "bond_dissociation_enthalpy_kcal_per_mol": 94.0}
{"substituent": "carbamoyl", "molecule": "CN(CC(N)=O)C(=O)C[N+](=O)[O-]", "product": "C[N]C(=O)C[N+](=O)[O-] + [CH2]C(N)=O", "bond_dissociation_enthalpy_kcal_per_mol": 88.8}
{"substituent": "cyano", "molecule": "CN(CC#N)C(=O)C[N+](=O)[O-]", "product": "C[N]C(=O)C[N+](=O)[O-] + [CH2]C#N", "bond_dissociation_enthalpy_kcal_per_mol": 79.4}
{"substituent": "ethynyl", "molecule": "C#CCN(C)C(=O)C[N+](=O)[O-]", "product": "C#C[CH2] + C[N]C(=O)C[N+](=O)[O-]", "bond_dissociation_enthalpy_kcal_per_mol": 77.6}
{"substituent": "hydroxy", "molecule": "CN(CO)C(=O)C[N+](=O)[O-]", "product": "C[N]C(=O)C[N+](=O)[O-] + [CH2]O", "bond_dissociation_enthalpy_kcal_per_mol": 92.6}
{"substituent": "acetamido", "molecule": "CC(=O)NCN(C)C(=O)C[N+](=O)[O-]", "product": "[CH2]NC(C)=O + C[N]C(=O)C[N+](=O)[O-]", "bond_dissociation_enthalpy_kcal_per_mol": 88.1}
{"substituent": "cyclobutyl", "molecule": "CN(CC1CCC1)C(=O)C[N+](=O)[O-]", "product": "C[N]C(=O)C[N+](=O)[O-] + [CH2]C1CCC1", "bond_dissociation_enthalpy_kcal_per_mol": 91.0}
{"substituent": "hydroxymethyl", "molecule": "CN(CCO)C(=O)C[N+](=O)[O-]", "product": "C[N]C(=O)C[N+](=O)[O-] + [CH2]CO", "bond_dissociation_enthalpy_kcal_per_mol": 93.0}
{"substituent": "aminomethyl", "molecule": "CN(CCN)C(=O)C[N+](=O)[O-]", "product": "C[N]C(=O)C[N+](=O)[O-] + [CH2]CN", "bond_dissociation_enthalpy_kcal_per_mol": 92.7}
{"substituent": "methyl", "molecule": "CCN(C)C(=O)C[N+](=O)[O-]", "product": "[CH2]C + C[N]C(=O)C[N+](=O)[O-]", "bond_dissociation_enthalpy_kcal_per_mol": 91.0}
{"substituent": "methoxy", "molecule": "COCN(C)C(=O)C[N+](=O)[O-]", "product": "[CH2]OC + C[N]C(=O)C[N+](=O)[O-]", "bond_dissociation_enthalpy_kcal_per_mol": 90.9}
{"substituent": "chloro", "molecule": "CN(CCl)C(=O)C[N+](=O)[O-]", "product": "C[N]C(=O)C[N+](=O)[O-] + [CH2]Cl", "bond_dissociation_enthalpy_kcal_per_mol": 89.6}
{"substituent": "methylsulfonyl", "molecule": "CN(CS(C)(=O)=O)C(=O)C[N+](=O)[O-]", "product": "C[N]C(=O)C[N+](=O)[O-] + [CH2]S(C)(=O)=O", "bond_dissociation_enthalpy_kcal_per_mol": 94.2}
{"substituent": "formyl", "molecule": "CN(CC=O)C(=O)C[N+](=O)[O-]", "product": "C[N]C(=O)C[N+](=O)[O-] + [CH2]C=O", "bond_dissociation_enthalpy_kcal_per_mol": 82.3}
{"substituent": "benzyl", "molecule": "CN(CCc1ccccc1)C(=O)C[N+](=O)[O-]", "product": "C[N]C(=O)C[N+](=O)[O-] + [CH2]Cc1ccccc1", "bond_dissociation_enthalpy_kcal_per_mol": 93.7}
{"substituent": "methoxycarbonyl", "molecule": "COC(=O)CN(C)C(=O)C[N+](=O)[O-]", "product": "[CH2]C(=O)OC + C[N]C(=O)C[N+](=O)[O-]", "bond_dissociation_enthalpy_kcal_per_mol": 85.9}
{"substituent": "acetyl", "molecule": "CC(=O)CN(C)C(=O)C[N+](=O)[O-]", "product": "[CH2]C(C)=O + C[N]C(=O)C[N+](=O)[O-]", "bond_dissociation_enthalpy_kcal_per_mol": 84.9}
{"substituent": "bromo", "molecule": "CN(CBr)C(=O)C[N+](=O)[O-]", "product": "C[N]C(=O)C[N+](=O)[O-] + [CH2]Br", "bond_dissociation_enthalpy_kcal_per_mol": 90.9}
{"substituent": "ethyl", "molecule": "CCCN(C)C(=O)C[N+](=O)[O-]", "product": "[CH2]CC + C[N]C(=O)C[N+](=O)[O-]", "bond_dissociation_enthalpy_kcal_per_mol": 91.8}